Computed effects of one substituent (gas phase, 298.15 K, ±0.5 kcal/mol)

**Bond dissociation enthalpy**

substituent	molecule	product	bond dissociation enthalpy (kcal/mol)
dimethylamino	CN(C)c1ncc[nH]1	CN(C)C1=NC=C[N]1 + [H]	76.3
amino	Nc1ncc[nH]1	NC1=NC=C[N]1 + [H]	80.2
hydroxy	Oc1ncc[nH]1	OC1=NC=C[N]1 + [H]	87.5
bromo	Brc1ncc[nH]1	BrC1=NC=C[N]1 + [H]	93.0
methyl	Cc1ncc[nH]1	CC1=NC=C[N]1 + [H]	93.1
ethyl	CCc1ncc[nH]1	CCC1=NC=C[N]1 + [H]	93.1
isopropyl	CC(C)c1ncc[nH]1	CC(C)C1=NC=C[N]1 + [H]	93.2
hydroxymethyl	OCc1ncc[nH]1	OCC1=NC=C[N]1 + [H]	93.7
benzyl	c1ccc(Cc2ncc[nH]2)cc1	C1=CN=C(Cc2ccccc2)[N]1 + [H]	94.4
trifluoromethyl	FC(F)(F)c1ncc[nH]1	FC(F)(F)C1=NC=C[N]1 + [H]	98.9
methylsulfonyl	CS(=O)(=O)c1ncc[nH]1	CS(=O)(=O)C1=NC=C[N]1 + [H]	99.8
carbamoyl	NC(=O)c1ncc[nH]1	NC(=O)C1=NC=C[N]1 + [H]	103.0

substituent	molecule	product	bond dissociation enthalpy (kcal/mol)
benzyl	C=CCCCCc1ccccc1	C=C[CH]CCCc1ccccc1 + [H]	84.8
aminomethyl	C=CCCCCN	C=C[CH]CCCN + [H]	85.1
hydroperoxy	C=CCCCOO	C=C[CH]CCOO + [H]	85.2
tert-butyl	C=CCCCC(C)(C)C	C=C[CH]CCC(C)(C)C + [H]	85.4
H	C=CCCC	C=C[CH]CC + [H]	85.5
methylsulfonyl	C=CCCCS(C)(=O)=O	C=C[CH]CCS(C)(=O)=O + [H]	85.6
acetyl	C=CCCCC(C)=O	C=C[CH]CCC(C)=O + [H]	85.6
methylthio	C=CCCCSC	C=C[CH]CCSC + [H]	85.7
mercapto	C=CCCCS	C=C[CH]CCS + [H]	85.7
acetoxy	C=CCCCOC(C)=O	C=C[CH]CCOC(C)=O + [H]	85.9
dimethoxyphosphoryl	C=CCCCP(=O)(OC)OC	C=C[CH]CCP(=O)(OC)OC + [H]	86.4
bromo	C=CCCCBr	C=C[CH]CCBr + [H]	86.5

**Proton affinity**

substituent	molecule	product	proton affinity (kcal/mol)
trifluoromethyl	CC(=O)CC(O)C(F)(F)F	CC(=[OH+])CC(O)C(F)(F)F	199.5
4-nitrophenyl	CC(=O)CC(O)c1ccc([N+](=O)[O-])cc1	CC(=[OH+])CC(O)c1ccc([N+](=O)[O-])cc1	202.5
4-pyridyl	CC(=O)CC(O)c1ccncc1	CC(=[OH+])CC(O)c1ccncc1	204.7
hydroxy	CC(=O)CC(O)O	CC(=[OH+])CC(O)O	204.7
fluoromethyl	CC(=O)CC(O)CF	CC(=[OH+])CC(O)CF	206.7
4-chlorophenyl	CC(=O)CC(O)c1ccc(Cl)cc1	CC(=[OH+])CC(O)c1ccc(Cl)cc1	207.6
phenyl	CC(=O)CC(O)c1ccccc1	CC(=[OH+])CC(O)c1ccccc1	210.2
carboxymethyl	CC(=O)CC(O)CC(=O)O	CC(=[OH+])CC(O)CC(=O)O	211.2
4-methylphenyl	CC(=O)CC(O)c1ccc(C)cc1	CC(=[OH+])CC(O)c1ccc(C)cc1	211.6
trimethylsilyl	CC(=O)CC(O)[Si](C)(C)C	CC(=[OH+])CC(O)[Si](C)(C)C	212.0
4-methoxyphenyl	COc1ccc(C(O)CC(C)=O)cc1	COc1ccc(C(O)CC(C)=[OH+])cc1	212.6
4-aminophenyl	CC(=O)CC(O)c1ccc(N)cc1	CC(=[OH+])CC(O)c1ccc(N)cc1	214.2